## Conformers (calculated, isolated molecules, atoms numbered as in the SMILES, hydrogens last, ±0.4 kJ/mol)

### C1CC[C@]23CSC[C@@H]2C[C@@H]3C1

| conformer | shape | energy above the lowest (kJ/mol) |
| --- | --- | --- |
| 1 | C5 on C4 axial; C8 on C4 axial; C9 on C10 axial | 0.00 |
| 2 | differs in other angles | 12.65 |
| 3 | differs in other angles | 24.79 |

### C1CC[C@]23CSCN[C@H]2CC[C@H]3C1

| conformer | shape | energy above the lowest (kJ/mol) |
| --- | --- | --- |
| 1 | differs in other angles | 0.00 |
| 2 | differs in other angles | 9.36 |
| 3 | differs in other angles | 21.28 |

### C1CC[C@]23CSCN[C@@H]2CC[C@H]3C1

| conformer | shape | energy above the lowest (kJ/mol) |
| --- | --- | --- |
| 1 | C5 on C4 axial; C9 on C4 equatorial; C11 on C12 equatorial; C3 on C4 axial; C12 on C4 equatorial; C10 on C9 equatorial | 0.00 |
| 2 | differs in other angles | 4.39 |
| 3 | differs in other angles | 10.12 |